Calculated vibrations (gas phase, harmonic)

**S[C@H]1CCC[C@H]1S, C5H10S2**

Vibrational wavenumbers, cm⁻¹: 89, 131, 183, 203, 272, 299, 359, 405, 532, 627, 719, 758, 809, 864, 876, 910, 948, 971, 991, 1033, 1066, 1136, 1162, 1211, 1238, 1264, 1284, 1299, 1314, 1332, 1342, 1356, 1490, 1497, 1518, 2695, 2699, 3033, 3052, 3068, 3076, 3104, 3104, 3115, 3130
Zero-point energy: 3.816 eV
Entropy at 298.15 K (vibrations below 60 cm^-1 counted as 60): 370.4 J/(mol K)
Rotational constants (GHz): 2.271, 1.582, 1.121

**[N-]=[N+]=NC(=O)C1CCCC1, C6H9N3O**

Vibrational wavenumbers, cm⁻¹: 31, 43, 88, 140, 216, 257, 306, 367, 504, 541, 587, 643, 682, 741, 836, 872, 884, 925, 928, 937, 963, 1036, 1050, 1089, 1132, 1164, 1202, 1218, 1233, 1271, 1302, 1324, 1337, 1351, 1358, 1392, 1487, 1497, 1499, 1518, 1769, 2208, 3042, 3049, 3053, 3058, 3088, 3106, 3111, 3123, 3128
Zero-point energy: 4.196 eV
Entropy at 298.15 K (vibrations below 60 cm^-1 counted as 60): 402.2 J/(mol K)
Rotational constants (GHz): 3.617, 0.748, 0.689

**[N-]=[N+]=NC(=O)[C@H]1CCC[C@H]1C(=O)O, C7H9N3O3**

Vibrational wavenumbers, cm⁻¹: 37, 58, 73, 84, 126, 139, 154, 214, 273, 314, 349, 476, 493, 531, 573, 584, 607, 639, 743, 752, 793, 816, 864, 878, 912, 937, 961, 1001, 1040, 1065, 1124, 1157, 1172, 1176, 1204, 1226, 1254, 1272, 1283, 1312, 1326, 1345, 1348, 1376, 1433, 1498, 1502, 1521, 1779, 1808, 2212, 3034, 3056, 3065, 3084, 3111, 3112, 3122, 3140, 3769
Zero-point energy: 4.607 eV
Entropy at 298.15 K (vibrations below 60 cm^-1 counted as 60): 460.4 J/(mol K)
Rotational constants (GHz): 1.339, 0.625, 0.499

**[N-]=[N+]=NC(=O)[C@H]1CCC[C@H]1S, C6H9N3OS**

Vibrational wavenumbers, cm⁻¹: 46, 51, 82, 130, 148, 164, 206, 228, 318, 348, 404, 507, 562, 588, 620, 658, 710, 780, 815, 857, 910, 935, 943, 960, 994, 1031, 1065, 1104, 1154, 1166, 1211, 1223, 1237, 1271, 1282, 1309, 1332, 1337, 1350, 1392, 1491, 1504, 1525, 1772, 2212, 2702, 3035, 3042, 3065, 3079, 3104, 3108, 3121, 3129
Zero-point energy: 4.173 eV
Entropy at 298.15 K (vibrations below 60 cm^-1 counted as 60): 438.2 J/(mol K)
Rotational constants (GHz): 1.835, 0.635, 0.557